Enthalpies of homolysis, calculated (gas phase, 298.15 K, machine-learned potential, ±0.5 kcal/mol):

N#CCCOCOCB(O)O:

bond  radicals formed                         enthalpy of homolysis (kcal/mol)
C-C   [C]#N + [CH2]COCOCB(O)O                 120.7
C-C   [CH2]C#N + [CH2]OCOCB(O)O               80.4
C-O   [CH2]CC#N + [O]COCB(O)O                 85.7
C-O   N#CCC[O] + [CH2]OCB(O)O                 89.3
C-O   [CH2]OCCC#N + [O]CB(O)O                 87.0
C-O   N#CCCOC[O] + [CH2]B(O)O                 80.8
C-B   [CH2]OCOCCC#N + O[B]O                   101.0
B-O   N#CCCOCOC[B]O + hydroxyl radical, [OH]  151.6
C-H   N#C[CH]COCOCB(O)O + hydrogen atom, [H]  94.1
C-H   N#CC[CH]OCOCB(O)O + hydrogen atom, [H]  96.2
C-H   N#CCCO[CH]OCB(O)O + hydrogen atom, [H]  97.9
C-H   N#CCCOCO[CH]B(O)O + hydrogen atom, [H]  89.2
O-H   N#CCCOCOCB([O])O + hydrogen atom, [H]   117.4

N#CCCOCOCCN:

bond  radicals formed                        enthalpy of homolysis (kcal/mol)
C-C   [C]#N + [CH2]COCOCCN                   120.4
C-C   [CH2]C#N + [CH2]OCOCCN                 81.2
C-O   [CH2]CC#N + NCCOC[O]                   85.2
C-O   N#CCC[O] + [CH2]OCCN                   88.9
C-O   [CH2]OCCC#N + NCC[O]                   88.9
C-O   N#CCCOC[O] + [CH2]CN                   86.3
C-C   [CH2]OCOCCC#N + [CH2]N                 80.7
C-N   [CH2]COCOCCC#N + amino radical, [NH2]  86.4
C-H   N#C[CH]COCOCCN + hydrogen atom, [H]    93.7
C-H   N#CC[CH]OCOCCN + hydrogen atom, [H]    97.9
C-H   N#CCCO[CH]OCCN + hydrogen atom, [H]    97.5
C-H   N#CCCOCO[CH]CN + hydrogen atom, [H]    95.7
C-H   N#CCCOCOC[CH]N + hydrogen atom, [H]    90.8
N-H   N#CCCOCOCC[NH] + hydrogen atom, [H]    100.5

N#Cc1ccc(COCOCC(F)(F)F)cc1:

bond  radicals formed                                     enthalpy of homolysis (kcal/mol)
C-C   [C]#N + FC(F)(F)COCOCc1cc[c]cc1                     133.5
C-C   N#Cc1cc[c]cc1 + [CH2]OCOCC(F)(F)F                   100.7
C-O   [CH2]c1ccc(C#N)cc1 + [O]COCC(F)(F)F                 71.6
C-O   N#Cc1ccc(C[O])cc1 + [CH2]OCC(F)(F)F                 90.3
C-O   [CH2]OCc1ccc(C#N)cc1 + [O]CC(F)(F)F                 90.3
C-O   N#Cc1ccc(COC[O])cc1 + [CH2]C(F)(F)F                 84.8
C-C   [CH2]OCOCc1ccc(C#N)cc1 + F[C](F)F                   95.5
C-F   N#Cc1ccc(COCOC[C](F)F)cc1 + fluorine atom, [F]      127.2
C-H   N#Cc1[c]cc(COCOCC(F)(F)F)cc1 + hydrogen atom, [H]   114.6
C-H   N#Cc1c[c]c(COCOCC(F)(F)F)cc1 + hydrogen atom, [H]   113.8
C-H   N#Cc1ccc([CH]OCOCC(F)(F)F)cc1 + hydrogen atom, [H]  83.8
C-H   N#Cc1ccc(CO[CH]OCC(F)(F)F)cc1 + hydrogen atom, [H]  97.7
C-H   N#Cc1ccc(COCO[CH]C(F)(F)F)cc1 + hydrogen atom, [H]  97.0

N#Cc1ccc(COCOCS)cc1:

bond  radicals formed                                  enthalpy of homolysis (kcal/mol)
C-C   [C]#N + SCOCOCc1cc[c]cc1                         133.7
C-C   N#Cc1cc[c]cc1 + [CH2]OCOCS                       100.4
C-O   [CH2]c1ccc(C#N)cc1 + [O]COCS                     71.2
C-O   N#Cc1ccc(C[O])cc1 + [CH2]OCS                     89.8
C-O   [CH2]OCc1ccc(C#N)cc1 + [O]CS                     89.4
C-O   N#Cc1ccc(COC[O])cc1 + [CH2]S                     79.8
C-S   [CH2]OCOCc1ccc(C#N)cc1 + sulfanyl radical, [SH]  73.2
C-H   N#Cc1[c]cc(COCOCS)cc1 + hydrogen atom, [H]       114.5
C-H   N#Cc1c[c]c(COCOCS)cc1 + hydrogen atom, [H]       113.4
C-H   N#Cc1ccc([CH]OCOCS)cc1 + hydrogen atom, [H]      82.1
C-H   N#Cc1ccc(CO[CH]OCS)cc1 + hydrogen atom, [H]      98.1
C-H   N#Cc1ccc(COCO[CH]S)cc1 + hydrogen atom, [H]      94.5
S-H   N#Cc1ccc(COCOC[S])cc1 + hydrogen atom, [H]       87.2

NCOCOCBr:

bond  radicals formed                     enthalpy of homolysis (kcal/mol)
C-N   amino radical, [NH2] + [CH2]OCOCBr  89.1
C-O   [CH2]N + [O]COCBr                   83.1
C-O   NC[O] + [CH2]OCBr                   89.7
C-O   [CH2]OCN + [O]CBr                   88.3
C-O   NCOC[O] + [CH2]Br                   86.0
C-Br  [CH2]OCOCN + bromine atom, [Br]     69.3
N-H   [NH]COCOCBr + hydrogen atom, [H]    102.8
C-H   N[CH]OCOCBr + hydrogen atom, [H]    97.0
C-H   NCO[CH]OCBr + hydrogen atom, [H]    97.5
C-H   NCOCO[CH]Br + hydrogen atom, [H]    98.0

NCOCOCO:

bond  radicals formed                      enthalpy of homolysis (kcal/mol)
C-N   amino radical, [NH2] + [CH2]OCOCO    89.7
C-O   [CH2]N + [O]COCO                     83.4
C-O   NC[O] + [CH2]OCO                     89.2
C-O   [CH2]OCN + [O]CO                     87.5
C-O   NCOC[O] + [CH2]O                     88.9
C-O   [CH2]OCOCN + hydroxyl radical, [OH]  98.5
N-H   [NH]COCOCO + hydrogen atom, [H]      102.7
C-H   N[CH]OCOCO + hydrogen atom, [H]      97.0
C-H   NCO[CH]OCO + hydrogen atom, [H]      97.9
C-H   NCOCO[CH]O + hydrogen atom, [H]      97.2
O-H   NCOCOC[O] + hydrogen atom, [H]       105.5

NCOCOC[SiH3]:

bond  radicals formed                         enthalpy of homolysis (kcal/mol)
C-N   amino radical, [NH2] + [CH2]OCOC[SiH3]  88.6
C-O   [CH2]N + [O]COC[SiH3]                   83.2
C-O   NC[O] + [CH2]OC[SiH3]                   88.6
C-O   [CH2]OCN + [O]C[SiH3]                   81.1
C-O   NCOC[O] + [CH2][SiH3]                   78.3
C-Si  [CH2]OCOCN + [SiH3]                     79.4
N-H   [NH]COCOC[SiH3] + hydrogen atom, [H]    102.4
C-H   N[CH]OCOC[SiH3] + hydrogen atom, [H]    96.0
C-H   NCO[CH]OC[SiH3] + hydrogen atom, [H]    97.2
C-H   NCOCO[CH][SiH3] + hydrogen atom, [H]    90.8
Si-H  NCOCOC[SiH2] + hydrogen atom, [H]       92.8

Nc1ccc(COCOCC(F)F)cc1:

bond  radicals formed                                enthalpy of homolysis (kcal/mol)
C-N   amino radical, [NH2] + FC(F)COCOCc1cc[c]cc1    104.9
C-C   Nc1cc[c]cc1 + [CH2]OCOCC(F)F                   102.6
C-O   [CH2]c1ccc(N)cc1 + [O]COCC(F)F                 73.3
C-O   Nc1ccc(C[O])cc1 + [CH2]OCC(F)F                 91.3
C-O   [CH2]OCc1ccc(N)cc1 + [O]CC(F)F                 91.2
C-O   Nc1ccc(COC[O])cc1 + [CH2]C(F)F                 86.2
C-C   [CH2]OCOCc1ccc(N)cc1 + F[CH]F                  93.4
C-F   Nc1ccc(COCOC[CH]F)cc1 + fluorine atom, [F]     121.4
N-H   [NH]c1ccc(COCOCC(F)F)cc1 + hydrogen atom, [H]  91.6
C-H   Nc1[c]cc(COCOCC(F)F)cc1 + hydrogen atom, [H]   113.3
C-H   Nc1c[c]c(COCOCC(F)F)cc1 + hydrogen atom, [H]   112.8
C-H   Nc1ccc([CH]OCOCC(F)F)cc1 + hydrogen atom, [H]  86.0
C-H   Nc1ccc(CO[CH]OCC(F)F)cc1 + hydrogen atom, [H]  99.3
C-H   Nc1ccc(COCO[CH]C(F)F)cc1 + hydrogen atom, [H]  97.1
C-H   Nc1ccc(COCOC[C](F)F)cc1 + hydrogen atom, [H]   103.1